# Proton affinities of Nc1ccc(F)cn1 (calculated, isolated molecules, 298.15 K, ±1.9 kJ/mol)

{"ion_formed": "Nc1ccc(F)c[nH+]1", "atom": "N", "proton_affinity_kj_per_mol": 922.9}
{"ion_formed": "[NH3+]c1ccc(F)cn1", "atom": "N", "proton_affinity_kj_per_mol": 859.4}